Enthalpies of isomers (calculated, isolated molecules, 298.15 K)

**C10H9FO3 (±0.01 eV)**

isomer,ΔH relative to the lowest isomer listed (eV)
O=C1OC[C@H](Oc2ccccc2)[C@@H]1F,0.066
O=C1OC[C@H](Oc2ccccc2)[C@H]1F,0.000

**C14H14O (±0.011 eV)**

isomer,ΔH relative to the lowest isomer listed (eV)
C(=C\c1ccco1)/CCc1ccccc1,0.000
C(=C/c1ccco1)/CCc1ccccc1,0.057

**C14H15ClO (±0.011 eV)**

isomer,ΔH relative to the lowest isomer listed (eV)
CC(=O)C/C(=C/c1ccc(Cl)cc1)C1CC1,0.037
CC(=O)C/C(=C\c1ccc(Cl)cc1)C1CC1,0.000

**C12H15NO3 (±0.011 eV)**

isomer,ΔH relative to the lowest isomer listed (eV)
COc1ccc([C@H]2CC[C@@H]([N+](=O)[O-])C2)cc1,0.000
COc1ccc([C@H]2CC[C@H]([N+](=O)[O-])C2)cc1,0.011

**C11H18F3N3 (±0.012 eV)**

isomer,ΔH relative to the lowest isomer listed (eV)
FC(F)(F)[C@]12CC[C@H]1[C@H]1NCCNC[C@@H]1CN2,0.000
FC(F)(F)[C@]12CC[C@H]1[C@H]1NCCNC[C@H]1CN2,0.177
FC(F)(F)[C@]12CC[C@H]1[C@@H]1NCCNC[C@H]1CN2,0.069
FC(F)(F)[C@]12CC[C@@H]1[C@H]1NCCNC[C@@H]1CN2,0.628

**C8H12N2SSi (±0.02 eV)**

isomer,ΔH relative to the lowest isomer listed (eV)
CC[Si](C)(C)c1ncsc1C#N,0.137
[SiH3]NC(=S)NCc1ccccc1,0.000
C#CN(c1ccns1)[Si](C)(C)C,1.312